## Isomers (calculated, gas phase, 298.15 K, from a machine-learned potential, ±1.3 kJ/mol)

### C17H22ClNO2

{"isomer": "O=C([C@H]1CCCC[C@@H]1Cl)[C@@H]1OCCCCc2ncccc21", "delta_h_relative_to_the_lowest_isomer_listed_kj_per_mol": 0.0}
{"isomer": "O=C([C@@H]1OCCCCc2ncccc21)[C@@H]1CCCC[C@H]1Cl", "delta_h_relative_to_the_lowest_isomer_listed_kj_per_mol": 4.3}
{"isomer": "O=C([C@@H]1OCCCCc2ncccc21)[C@@H]1CCCC[C@@H]1Cl", "delta_h_relative_to_the_lowest_isomer_listed_kj_per_mol": 8.0}
{"isomer": "O=C([C@H]1CCCC[C@H]1Cl)[C@@H]1OCCCCc2ncccc21", "delta_h_relative_to_the_lowest_isomer_listed_kj_per_mol": 13.6}

### C11H13F3N2O3

{"isomer": "O=C(Oc1ccc[nH]1)[C@@H]1CNCC[C@H]1OC(F)(F)F", "delta_h_relative_to_the_lowest_isomer_listed_kj_per_mol": 0.0}
{"isomer": "O=C(Oc1ccc[nH]1)[C@@H]1CNCC[C@@H]1OC(F)(F)F", "delta_h_relative_to_the_lowest_isomer_listed_kj_per_mol": 7.3}